Heats of reaction, calculated (isolated molecules, 298.15 K, machine-learned potential, ±0.8 kcal/mol):

reaction,type,ΔH (kcal/mol)
OC(Br)C(O)Cc1ccc(F)cc1 + ClCl (chlorine) → OC(Br)C(O)C(Cl)c1ccc(F)cc1 + Cl (hydrogen chloride),chlorination of a saturated carbon,-27.2
OC(Br)C(O)Cc1ccc(F)cc1 → OC(=CBr)Cc1ccc(F)cc1 + O (water),loss of water,10.1